**Calculated geometry (gas phase, Å, at the energy minimum)**

19
C7H7F3N2
C 0.133 0.199 -3.063
H -0.280 -0.824 2.542
H -0.705 -2.478 -1.975
N -0.492 -1.628 -0.004
H -0.937 1.499 3.191
H 1.642 1.338 1.478
C -0.066 -0.357 -1.701
H -0.740 -2.406 0.578
F -0.097 -0.742 -3.991
C -0.423 1.376 2.250
F -0.691 1.219 -3.319
F 1.377 0.648 -3.249
N 0.141 0.407 -0.580
C -0.123 -0.389 0.429
C -0.458 -1.622 -1.377
H 1.489 0.805 3.225
C -0.043 -0.029 1.850
C 1.012 0.964 2.270
H -0.740 2.021 1.446
SMILES: FC(F)(F)c1c[nH]c(C2CC2)n1

50
C19H28N2S
H 3.471 0.889 -0.222
C -1.215 -2.841 -0.800
H -1.695 4.281 -1.905
N 1.681 -3.251 1.621
H -1.245 -3.868 -1.178
C 0.963 1.341 -3.199
H -0.939 2.161 -3.746
C -2.417 -2.630 0.115
C -2.194 3.403 -0.017
H -1.295 -2.185 -1.669
H -3.332 -2.813 -0.454
H 1.176 0.956 -4.186
S -0.941 -3.268 2.361
H 2.623 0.428 2.040
C 1.779 -0.946 0.806
N 1.995 0.432 1.246
H -2.373 -4.610 0.979
H 2.531 -1.246 0.059
H 1.246 -1.512 2.794
H -0.147 2.023 1.392
C -0.999 3.904 0.779
H -2.589 2.784 -2.053
C 2.565 1.317 0.229
H 1.858 -3.871 2.399
H -1.275 4.115 1.812
H -3.251 -3.432 1.953
H 0.914 -2.903 -0.857
H -2.500 2.427 0.370
H -3.047 4.074 0.086
C -0.505 2.527 -1.680
C 0.115 2.867 0.750
H 1.027 3.285 1.181
C 1.867 1.148 -2.159
H 0.315 -4.542 0.774
H 0.265 -0.529 -0.689
H -2.456 -1.599 0.467
C 0.367 -3.495 1.077
H 2.948 -1.808 2.393
C -2.383 -3.568 1.310
C 0.143 -2.601 -0.139
C -0.219 2.017 -2.949
H 2.786 0.603 -2.334
H 2.858 2.239 0.735
C 1.594 1.625 -0.882
C 0.387 -1.137 0.208
C 1.928 -1.866 2.010
H -0.649 4.843 0.341
C -1.802 3.277 -1.480
C 0.407 2.341 -0.635
H -0.340 -0.788 0.944
SMILES: c1cc2c(c(CN[C@H]3CN[C@H]4SCCC[C@H]4C3)c1)CCCC2

50
C19H28N2S
C 3.474 1.779 0.928
C -3.569 -1.891 0.306
C -2.376 -2.088 -0.393
H 0.314 -3.069 -0.122
H 3.537 -0.878 0.250
C -0.214 2.570 0.012
C -4.177 -0.648 0.347
H 4.131 0.777 2.737
H -0.014 -4.531 -1.048
C -0.218 -2.681 -2.162
H 3.986 2.000 -0.012
C -0.336 -3.501 -0.888
C 4.190 0.634 1.657
H 5.249 0.632 1.393
H -4.017 -2.730 0.823
C -3.569 0.425 -0.296
C -0.796 1.916 1.268
C -1.730 1.469 -1.628
H 3.539 2.686 1.534
H 4.157 -1.530 1.765
C -0.502 -1.217 -1.853
C 3.578 -0.718 1.328
S 1.921 -0.875 2.052
H -0.934 -3.054 -2.901
H -1.677 1.308 -2.707
H -0.332 -0.022 0.891
H -0.555 -0.637 -2.777
H 1.938 0.816 -0.245
N -0.150 0.661 1.619
H -1.862 1.733 1.162
H -2.383 2.337 -1.470
H 0.776 -2.774 -2.600
H 1.745 3.235 -0.639
H -5.102 -0.508 0.887
C 1.276 2.791 0.246
C 1.287 0.812 1.777
H -4.021 1.408 -0.251
C -1.774 -1.013 -1.060
C -2.370 0.261 -0.981
H -2.385 -4.105 -1.076
N -0.367 1.720 -1.164
C 2.003 1.494 0.611
H -0.668 2.617 2.098
H -1.867 -3.911 0.585
C -1.780 -3.478 -0.413
H -0.715 3.543 -0.124
H 0.174 2.118 -1.919
H 1.397 3.512 1.061
H 1.452 1.404 2.684
H 0.337 -0.798 -1.293
SMILES: c1cc2c(c(CN[C@H]3CN[C@H]4SCCC[C@@H]4C3)c1)CCCC2

50
C19H28N2S
C -0.942 -1.265 -4.425
C -4.284 0.155 -2.218
H -3.385 -2.289 -4.458
C -2.016 -0.890 -3.613
H -5.433 -1.335 -3.296
H 0.904 1.269 -0.894
H -0.755 1.828 -0.750
H -1.368 -0.814 2.527
H -4.240 -1.989 -2.182
C -0.412 -0.320 2.696
H -5.071 0.301 -1.477
H 0.447 -2.112 3.214
C -0.138 0.929 -0.836
C 2.290 0.274 1.819
H -2.756 1.272 -1.185
C -0.185 0.727 1.617
H 1.203 1.868 2.787
H 4.421 0.032 1.782
H 4.528 -0.485 4.269
H 3.866 1.598 1.225
C 1.970 -0.824 2.835
H 5.039 1.782 3.371
C -2.923 0.255 -1.545
H 2.678 -1.646 2.711
C 0.594 -0.197 -2.933
S 2.161 -0.243 4.577
H 3.359 2.253 3.586
C -4.424 -1.193 -2.908
H 1.606 0.076 -2.661
H -0.434 0.169 3.676
N 0.641 -1.334 2.599
H -1.141 -1.836 -5.324
C 1.205 1.346 1.827
C -3.412 -1.282 -4.039
C 3.862 0.360 4.456
H -4.392 0.949 -2.963
C -1.780 -0.156 -2.445
C -0.456 0.184 -2.106
H 4.105 0.764 5.438
H 2.257 -0.224 0.843
N -0.410 0.095 0.324
H -0.938 1.513 1.731
C 0.357 -0.922 -4.097
C 4.012 1.408 3.366
H -2.902 -0.377 -0.654
H 1.179 -1.217 -4.734
C 3.704 0.833 1.987
H 0.122 -0.766 0.273
H -3.730 -0.619 -4.850
H 1.420 2.091 1.058
SMILES: c1cc2c(c(CN[C@H]3CN[C@@H]4SCCC[C@@H]4C3)c1)CCCC2

16
C4H9NOSi
C 1.680 0.647 -0.547
H 1.596 1.241 1.314
H -1.507 1.748 0.202
H 1.365 1.120 -1.476
C 1.123 -0.758 -0.450
O 1.146 1.464 0.496
Si -1.303 0.369 0.653
H 1.446 -1.199 0.497
H -0.782 -1.775 -0.351
H 1.552 -1.371 -1.245
C -0.403 -0.768 -0.533
H -0.725 -0.505 -1.545
C -3.033 -0.341 0.718
N -4.095 -0.806 0.741
H 2.770 0.651 -0.518
H -0.832 0.282 2.043
SMILES: N#C[SiH2]CCCO

22
C7H14O
O 1.417 0.453 2.120
H -0.579 0.474 2.628
C 0.961 -0.680 0.018
C 1.356 -0.807 1.479
H -1.294 1.829 0.690
H -1.150 -0.593 0.334
H -1.687 0.887 -1.585
C -0.963 -0.965 -2.394
H 0.634 -1.447 2.004
H 0.004 0.925 -2.033
H 0.917 -1.676 -0.426
H 2.344 -1.249 1.586
C -0.378 0.042 -0.120
H 0.384 2.031 0.188
C 0.155 1.095 2.096
H -1.301 -0.728 -3.402
H -1.710 -1.614 -1.936
H 0.276 2.026 2.645
H -0.039 -1.534 -2.485
C -0.315 1.345 0.674
C -0.766 0.300 -1.571
H 1.733 -0.114 -0.511
SMILES: CCC1CCOCC1